Distorted molecules, computed positions (Å) and forces (eV/Å, ±0.009). Atoms in the order of the SMILES, hydrogens last

**N#CC/C(O)=C/c1cccs1**

Energy above the relaxed shape: 6.19 eV

18
positions, forces
N -3.84 -1.41 -1.29 -27.84 -15.55 11.67
C -3.02 -0.95 -1.61 29.84 15.54 -14.45
C -1.80 -0.39 -2.47 0.24 -0.28 7.17
C -0.69 -0.12 -1.25 1.49 1.57 -6.43
O 0.42 0.59 -1.84 -5.23 -0.59 -2.70
C -0.64 -0.42 -0.01 -3.01 -1.72 5.27
C 0.47 0.00 0.93 -3.75 -3.60 -1.91
C 1.11 1.10 0.97 5.34 2.31 4.86
C 2.19 0.92 2.24 -3.56 -3.46 -2.28
C 2.14 -0.37 2.89 -5.53 5.78 -8.45
S 0.82 -1.23 2.04 1.46 -0.95 1.97
H -2.08 0.61 -2.61 -0.24 1.13 -1.49
H -1.30 -1.00 -3.21 -0.63 -0.17 -0.29
H 1.16 0.53 -1.33 3.27 -0.41 2.70
H -1.63 -0.92 0.45 2.73 1.03 -1.04
H 1.00 2.04 0.47 -0.08 0.05 -0.33
H 2.88 1.66 2.32 1.74 1.63 0.83
H 2.74 -0.58 3.59 3.76 -2.31 4.92

**CC/C=C(\O)CCC**

Energy above the relaxed shape: 1.42 eV

22
positions, forces
C -0.03 2.86 -0.25 -0.66 3.99 2.17
C 0.38 1.98 -1.30 2.37 -0.74 -2.84
C 0.84 0.67 -0.79 -5.05 -2.57 -1.67
C 0.09 -0.49 -0.83 1.06 -0.67 -0.88
O -1.19 -0.71 -1.51 2.83 0.63 1.73
C 0.62 -1.83 -0.29 -5.43 -0.17 -0.87
C -0.43 -2.27 0.87 2.69 -2.48 -1.44
C -0.48 -1.38 2.08 2.39 1.18 -2.20
H -0.30 3.90 -0.68 0.11 -1.64 0.86
H 0.76 3.08 0.52 -0.35 -0.33 -0.63
H -0.85 2.42 0.29 -0.50 0.24 0.19
H 1.29 2.43 -1.80 -1.02 -0.28 0.10
H -0.43 1.95 -2.06 0.56 -0.40 0.29
H 1.73 0.51 -0.32 2.70 0.10 1.36
H -1.35 0.19 -1.77 -0.86 0.71 -0.65
H 1.53 -1.77 0.15 3.07 0.48 1.07
H 0.60 -2.63 -1.11 0.06 1.09 1.04
H -1.37 -2.43 0.35 -0.47 0.19 0.25
H -0.04 -3.32 1.13 -0.73 1.21 -0.03
H 0.52 -1.20 2.53 -0.52 -0.33 -0.28
H -0.81 -0.43 1.71 -0.40 0.73 0.28
H -1.11 -1.76 2.78 -1.87 -0.93 2.13

**CC[SiH2]S**

Energy above the relaxed shape: 0.74 eV

12
positions, forces
C 1.22 0.19 0.69 1.82 -0.36 0.88
C -0.26 -0.01 0.89 0.01 1.54 -0.12
Si -1.16 -0.35 -0.68 0.04 -4.39 2.33
S -1.07 0.93 -2.17 2.77 2.36 -2.71
H 1.73 0.48 1.67 -0.59 -0.65 -1.20
H 1.68 -0.76 0.30 -0.28 1.15 0.46
H 1.48 1.02 0.03 -0.23 -0.24 -0.15
H -0.42 -0.73 1.66 -0.35 -0.90 0.26
H -0.70 0.90 1.31 -0.03 0.26 0.08
H -2.59 -0.51 -0.39 -0.17 0.10 -0.11
H -0.61 -1.76 -1.07 -0.45 1.09 0.06
H 0.41 0.90 -2.31 -2.53 0.04 0.23

**C[S@@](=O)[C@H]1CC[C@H](CC(=O)O)CC1**

Energy above the relaxed shape: 9.18 eV

29
positions, forces
C -0.07 -4.08 -1.27 -0.68 2.58 -3.74
S -1.27 -2.99 -0.42 -0.37 -1.80 0.88
O -1.54 -3.82 0.84 0.28 1.31 -1.02
C -0.23 -1.52 0.04 -3.14 -0.65 -3.49
C 0.19 -0.84 -1.20 -5.70 -2.24 -7.24
C 0.71 0.43 -1.14 5.22 0.58 9.24
C 0.17 1.40 -0.05 -4.87 -1.86 -3.33
C 1.04 2.52 0.35 -11.63 8.12 -11.23
C -0.01 3.77 1.03 16.47 -5.64 -1.68
O -1.09 3.67 1.01 -12.87 1.25 0.59
O 0.99 4.52 1.55 -4.19 3.13 1.42
C -0.32 0.58 1.18 -3.89 2.55 0.27
C -1.11 -0.72 0.94 1.13 4.29 -5.54
H 0.28 -3.52 -2.32 -1.25 -1.84 2.33
H 0.76 -4.03 -0.70 2.45 -0.22 1.85
H -0.42 -5.11 -1.36 -0.32 0.51 -0.20
H 0.66 -1.86 0.33 3.12 -1.50 2.64
H -0.83 -0.58 -2.08 1.35 -1.03 2.55
H 0.68 -1.43 -2.04 0.09 0.14 1.76
H 1.15 0.85 -1.90 1.56 2.14 -4.21
H 1.81 0.00 -0.46 -1.63 1.52 -1.49
H -0.87 1.70 -0.72 2.28 0.15 2.20
H 1.24 3.30 -0.59 0.87 -2.66 2.22
H 1.59 2.23 0.97 9.50 -3.35 9.00
H 0.34 5.20 1.95 2.17 -0.08 0.05
H -0.88 1.22 2.00 0.75 -0.77 -1.94
H 0.48 0.30 1.69 3.98 -1.23 2.16
H -1.18 -1.31 1.69 -1.23 -2.90 5.50
H -2.07 -0.47 0.43 0.55 -0.52 0.47